# Dissociation curves, calculated (gas phase, molecules kept rigid in the shapes that they have in contact, zero with the same shapes far apart, ±0.4 kJ/mol)

## BCNC(C)=O and CF (fluoromethane), B···F

| distance (Å) | energy (kJ/mol) |
| --- | --- |
| 1.56 | -7.0 |
| 1.76 | -38.7 |
| 1.96 | -44.7 |
| 2.16 | -41.8 |
| 2.36 | -36.2 |
| 2.66 | -27.5 |
| 2.96 | -20.2 |
| 3.46 | -11.9 |
| 3.96 | -7.1 |
| 4.96 | -2.7 |
| 5.96 | -1.1 |
| 7.96 | -0.2 |

## CC#CCl and OC=O, C···H

| distance (Å) | energy (kJ/mol) |
| --- | --- |
| 1.87 | -8.9 |
| 2.07 | -21.7 |
| 2.27 | -24.5 |
| 2.47 | -23.0 |
| 2.67 | -19.8 |
| 2.97 | -14.9 |
| 3.27 | -10.8 |
| 3.77 | -6.3 |
| 4.27 | -3.7 |
| 5.27 | -1.5 |
| 6.27 | -0.8 |
| 8.27 | -0.3 |

## CN(C)C=S and S (hydrogen sulfide), S···S

| distance (Å) | energy (kJ/mol) |
| --- | --- |
| 3.42 | -10.8 |
| 3.62 | -18.4 |
| 3.82 | -20.2 |
| 4.02 | -19.1 |
| 4.22 | -17.0 |
| 4.52 | -13.3 |
| 4.82 | -10.0 |
| 5.32 | -6.2 |
| 5.82 | -4.0 |
| 6.82 | -1.7 |
| 7.82 | -0.9 |
| 9.82 | -0.3 |